A distorted molecule: calculated positions (Å), displacements from the relaxed shape (Å), forces (eV/Å, ±0.009) and work on the way back, half of force times distance (eV); atoms in the order of the SMILES, hydrogens last

COC(=N)CC(C)=O

| atom | x (Å) | y (Å) | z (Å) | dx (Å) | dy (Å) | dz (Å) | Fx (eV/Å) | Fy (eV/Å) | Fz (eV/Å) | work (eV) |
| --- | --- | --- | --- | --- | --- | --- | --- | --- | --- | --- |
| C1 | 0.135 | 2.314 | 2.150 | 0.004 | -0.048 | 0.025 | -0.686 | 3.064 | 0.391 | 0.070 |
| O2 | -0.442 | 1.539 | 1.191 | 0.045 | 0.037 | 0.022 | -2.279 | -1.822 | -1.490 | 0.101 |
| C3 | 0.340 | 0.613 | 0.665 | 0.006 | 0.035 | 0.044 | -1.164 | -2.489 | -2.589 | 0.104 |
| N4 | 1.510 | 0.437 | 0.983 | -0.042 | -0.058 | 0.037 | 2.161 | 1.638 | 2.069 | 0.055 |
| C5 | -0.389 | -0.304 | -0.404 | 0.076 | -0.069 | -0.041 | -4.324 | 5.062 | 2.486 | 0.390 |
| C6 | 0.168 | -1.396 | -1.131 | -0.063 | -0.047 | -0.018 | 5.373 | 0.633 | 1.363 | 0.196 |
| C7 | -0.649 | -2.067 | -2.047 | 0.000 | 0.043 | 0.023 | -0.272 | -3.353 | -4.473 | 0.124 |
| O8 | 1.378 | -1.661 | -0.976 | -0.024 | -0.032 | -0.002 | -1.615 | -0.155 | -0.409 | -0.022 |
| H9 | -0.692 | 3.027 | 2.471 | -0.040 | -0.009 | 0.016 | 1.167 | -0.894 | -0.170 | 0.021 |
| H10 | 0.883 | 2.884 | 1.594 | -0.067 | -0.029 | -0.074 | 0.488 | 0.159 | 0.988 | 0.055 |
| H11 | 0.497 | 1.743 | 2.977 | -0.026 | -0.042 | 0.018 | 0.511 | -0.180 | 0.431 | -0.001 |
| H12 | 1.950 | -0.233 | 0.426 | -0.034 | 0.026 | 0.005 | 0.606 | -1.428 | -0.838 | 0.031 |
| H13 | -1.307 | -0.635 | 0.201 | 0.017 | 0.029 | 0.041 | 0.950 | 0.104 | -0.984 | 0.011 |
| H14 | -0.885 | 0.508 | -1.094 | 0.017 | 0.063 | 0.004 | 0.774 | -1.730 | 0.757 | 0.046 |
| H15 | -1.131 | -1.454 | -2.820 | -0.043 | -0.026 | -0.022 | 0.295 | 0.232 | 0.401 | 0.014 |
| H16 | -1.441 | -2.585 | -1.587 | 0.031 | -0.010 | -0.059 | -1.133 | -0.547 | 0.881 | 0.041 |
| H17 | -0.062 | -2.903 | -2.627 | 0.004 | -0.032 | -0.047 | -0.852 | 1.705 | 1.185 | 0.057 |

Sum of the work: 1.292 eV. Energy above the relaxed shape: 1.288 eV